**Reaction energies (computed, isolated molecules, 298.15 K, ±0.6 kcal/mol)**

reaction	type	ΔH (kcal/mol)	ΔG (kcal/mol)
OCSc1nc(O)no1 + OO (hydrogen peroxide) → O=S(CO)c1nc(O)no1 + O (water)	oxidation of the sulfur atom with hydrogen peroxide	-38.6	-37.8
OCSc1ncco1 + ClCl (chlorine) → OC(Cl)Sc1ncco1 + Cl (hydrogen chloride)	chlorination of a saturated carbon	-28.7	-27.9
OCc1cc(O)c[nH]1 → O=Cc1cc(O)c[nH]1 + [H][H] (hydrogen)	loss of hydrogen from the alcohol	10.7	2.7
OCc1cc[nH]c1 + O[N+](=O)[O-] (nitric acid) → O=[N+]([O-])c1c[nH]cc1CO + O (water)	nitration of the aromatic ring with nitric acid	-33.2	-30.8
OCc1ccns1 + C (methane) → CO (methanol) + Cc1ccns1	exchange of groups with methane	3.4	1.1
OCc1cncn1CO + ClCl (chlorine) → OCc1cnc(Cl)n1CO + Cl (hydrogen chloride)	chlorination of the aromatic ring	-27.3	-26.9